Calculated bond lengths and angles of Clc1ccc(C2CC2)[nH]1 (isolated molecules, atoms numbered as in the SMILES, hydrogens last)

| bond | length (Å) |
| --- | --- |
| Cl1-C2 | 1.708 |
| C2:C3 | 1.368 |
| C3:C4 | 1.425 |
| C4:C5 | 1.374 |
| C5-C6 | 1.473 |
| C6-C7 | 1.511 |
| C7-C8 | 1.501 |
| C5:N9 | 1.377 |
| N9:C2 | 1.365 |
| C8-C6 | 1.501 |

| angle | value (degrees) |
| --- | --- |
| Cl1-C2-C3 | 130.6 |
| Cl1-C2-N9 | 120.3 |
| C3-C2-N9 | 109.1 |
| C2-C3-C4 | 106.2 |
| C3-C4-C5 | 108.3 |
| C4-C5-C6 | 131.8 |
| C4-C5-N9 | 107.1 |
| C6-C5-N9 | 121.1 |
| C5-C6-C7 | 119.4 |
| C5-C6-C8 | 119.0 |
| C7-C6-C8 | 59.8 |
| C6-C7-C8 | 59.8 |
| C7-C8-C6 | 60.4 |
| C5-N9-C2 | 109.4 |